Reaction enthalpies from bond strengths, computed (gas phase, 298.15 K, bond dissociation enthalpies in kJ/mol, ±2 kJ/mol):

Fc1nc(C2CC2)co1 + N (ammonia) → Nc1coc(F)n1 + C1CC1 (cyclopropane): ΔH 29 kJ/mol
  broken: C-C in Fc1nc(C2CC2)co1 500, N-H in N (ammonia) 449
  formed: C-N in Nc1coc(F)n1 465, C-H in C1CC1 (cyclopropane) 455

N#Cc1coc(CN)n1 + ClCl (chlorine) → NCl + N#Cc1coc(CCl)n1: ΔH 8 kJ/mol
  broken: N-C in N#Cc1coc(CN)n1 312, Cl-Cl in ClCl (chlorine) 242
  formed: N-Cl in NCl 256, C-Cl in N#Cc1coc(CCl)n1 290